Computed torsional profiles (gas phase, the rest relaxed at each angle, atoms numbered as in the SMILES, hydrogens last, machine-learned potential, ±0.1 kcal/mol)

OCC(F)F

O1-C2-C3-F4 angle (degrees): relative energy (kcal/mol)
- -165: 0.5
- -150: 1.9
- -135: 3.4
- -120: 4.3
- -105: 4.2
- -90: 3.3
- -75: 2.1
- -60: 1.3
- -45: 1.6
- -30: 3.0
- -15: 4.8
- 0: 5.3
- 15: 4.8
- 30: 3.0
- 45: 1.6
- 60: 1.3
- 75: 2.1
- 90: 3.3
- 105: 4.2
- 120: 4.3
- 135: 3.4
- 150: 1.9
- 165: 0.5
- 180: 0.0

CS(=O)(=O)CBr

C1-S2-C5-Br6 angle (degrees): relative energy (kcal/mol)
- -165: 2.6
- -150: 3.6
- -135: 4.4
- -120: 4.5
- -105: 3.5
- -90: 1.9
- -75: 0.5
- -60: 0.0
- -45: 0.5
- -30: 1.8
- -15: 3.0
- 0: 3.5
- 15: 3.0
- 30: 1.8
- 45: 0.5
- 60: 0.0
- 75: 0.5
- 90: 1.9
- 105: 3.5
- 120: 4.5
- 135: 4.4
- 150: 3.6
- 165: 2.6
- 180: 2.3